Computed geometry (isolated molecules, Å, at the energy minimum)

C=CCC(=O)O[C@@H](C=C)c1ccco1, C11H12O3

Rotational constants (GHz): 1.216, 0.389, 0.368

26
C=CCC(=O)O[C@@H](C=C)c1ccco1 C11H12O3
H -2.55 -1.85 -0.94
C -3.86 -1.05 0.71
C -0.87 0.63 -0.68
C -0.59 -0.01 -2.01
H 4.46 -1.59 0.52
H -4.30 0.58 2.17
H 1.82 1.07 2.23
H 3.04 1.77 1.16
H 0.62 -1.15 -3.28
H 2.14 -1.19 1.15
C 0.49 -0.73 -2.29
H 1.26 -0.92 -1.55
H 4.79 0.23 0.53
C 4.09 -0.58 0.67
C 2.83 -0.36 1.02
H -0.99 1.71 -0.81
C 2.27 1.02 1.24
H -1.35 0.17 -2.76
C 1.19 1.36 0.24
C -3.73 0.12 1.38
H -4.63 -1.79 0.86
O 1.17 2.35 -0.45
C -2.09 0.07 -0.05
O 0.22 0.42 0.24
C -2.79 -1.08 -0.23
O -2.66 0.82 0.94

C=CC[C@@H](C=C)OC(=O)CC(C)=O, C10H14O3

Rotational constants (GHz): 0.930, 0.599, 0.563

27
C=CC[C@@H](C=C)OC(=O)CC(C)=O C10H14O3
O 1.33 2.59 -1.73
H 3.12 0.38 2.37
C -0.30 0.07 1.71
C -0.74 -2.65 -0.58
H -0.97 -1.78 2.49
C 1.06 -0.01 2.34
H 1.81 0.36 -2.82
H -0.18 -3.27 -1.26
H -1.78 -2.45 -0.83
O -2.33 1.28 0.43
H -1.10 3.04 -1.27
C 2.18 0.49 1.83
O -0.14 0.74 0.44
C -0.20 -2.16 0.53
H 2.19 1.01 0.89
C -0.94 1.97 -1.41
H -0.96 0.68 2.32
C -0.94 -1.30 1.51
H 0.44 -0.39 -1.96
H -1.67 1.61 -2.13
C -1.24 1.30 -0.09
H 1.07 -0.53 3.29
H 0.18 0.39 -3.51
H 0.84 -2.37 0.75
H -1.97 -1.16 1.18
C 0.76 0.44 -2.59
C 0.48 1.74 -1.90